# Computed reaction thermochemistry (gas phase, 298.15 K, from a machine-learned potential, ±2 kJ/mol)

| reaction | type | ΔH (kJ/mol) | ΔG (kJ/mol) | log10 K |
| --- | --- | --- | --- | --- |
| CC(=N)CCC#N + water, O → CC(=N)CCC(N)=O | addition of water to the C≡N bond | -78 | -27 | 4.7 |